Proton affinities, calculated (isolated molecules, 298.15 K, from a machine-learned potential, ±2 kJ/mol):

CSC(C)(O)O

ion formed: atom; proton affinity (kJ/mol)
C[SH+]C(C)(O)O: S; 846.4

CSC(O)(O)CC1CC1

C[SH+]C(O)(O)CC1CC1: S; 858.5

CSCC(O)(O)C(N)=O

CSCC(O)(O)C(N)=[OH+]: O; 886.1
C[SH+]CC(O)(O)C(N)=O: S; 847.6